Proton affinities, computed (isolated molecules, 298.15 K, ±0.02 eV)

CCN=CCCl

ion formed: atom | proton affinity (eV)
CC[NH+]=CCCl: N | 9.594

COC(=O)c1ccc(CO)cc1C(N)=O

COC(=O)c1ccc(CO)cc1C(N)=[OH+]: O | 9.904
COC(=O)c1ccc(C[OH2+])cc1C(N)=O: O | 8.215

FC1CC(Cc2ccccc2)CO1

FC1CC(Cc2ccccc2)C[OH+]1: O | 8.525

O=C(O)CCC(CO)c1ccccc1

OCC(CCC(O)=[OH+])c1ccccc1: O | 9.175
O=C([OH2+])CCC(CO)c1ccccc1: O | 8.478

CN(C)C1=CCCC1c1ccccc1

C[NH+](C)C1=CCCC1c1ccccc1: N | 9.943

CC(C)(C)c1cc(N)ccn1

CC(C)(C)c1cc(N)cc[nH+]1: N | 10.403
CC(C)(C)c1cc([NH3+])ccn1: N | 8.849